## Calculated tautomeric equilibria (isolated molecules, 298.15 K, from a machine-learned potential, ±2 kJ/mol)

| tautomer A | tautomer B | ΔH (A to B) (kJ/mol) | ΔG (A to B) (kJ/mol) |
| --- | --- | --- | --- |
| FC(F)(F)c1nc2cc(Cl)ccc2[nH]1 | FC(F)(F)c1nc2ccc(Cl)cc2[nH]1 | -0.7 | -0.6 |
| Fc1ccc2[nH]c(Br)nc2c1 | Fc1ccc2nc(Br)[nH]c2c1 | -0.7 | -0.6 |
| Fc1ccc2[nH]c(C(F)(F)F)nc2c1 | Fc1ccc2nc(C(F)(F)F)[nH]c2c1 | -0.9 | -0.8 |
| Fc1nc2cc(C(F)(F)F)ccc2[nH]1 | Fc1nc2ccc(C(F)(F)F)cc2[nH]1 | 0.1 | 0.1 |
| Fc1nc2cc(C3CC3)ccc2[nH]1 | Fc1nc2ccc(C3CC3)cc2[nH]1 | -0.3 | 0.3 |
| Fc1nc2cc(Cc3ccccc3)ccc2[nH]1 | Fc1nc2ccc(Cc3ccccc3)cc2[nH]1 | -0.3 | -0.3 |
| FC1=NC2=CCC(=S)CC2=N1 | Fc1nc2ccc(S)cc2[nH]1 | -136.7 | -139.0 |
| Fc1nc2c([nH]1)=CCC(=S)C=2 | Fc1nc2ccc(S)cc2[nH]1 | -113.8 | -113.6 |
| Fc1nc2cc(S)ccc2[nH]1 | Fc1nc2ccc(S)cc2[nH]1 | -0.6 | -0.3 |
| FC1=NC2=CC=C(S)CC2=N1 | Fc1nc2ccc(S)cc2[nH]1 | -109.5 | -107.7 |
| N#Cc1ccc2[nH]c(-c3ccccc3)nc2c1 | N#Cc1ccc2nc(-c3ccccc3)[nH]c2c1 | -0.1 | -0.1 |